Conformers, computed (isolated molecules, atoms numbered as in the SMILES, hydrogens last, machine-learned potential, ±0.004 eV)

**CNC(=O)C(N)N**

conformer,shape,energy above the lowest (eV)
1,C1-N2-C3-O4 1°; N2-C3-C5-N6 148°; C3-C5-N6-H13 31°; C3-C5-N7-H15 85°; hydrogen bond N6-H···O4 2.19 Å,0.000
2,C1-N2-C3-O4 0°; N2-C3-C5-N6 22°; C3-C5-N6-H13 85°; C3-C5-N7-H15 150°; hydrogen bond N2-H···N6 2.15 Å; hydrogen bond N7-H···O4 2.18 Å,0.000
3,C1-N2-C3-O4 -3°; N2-C3-C5-N6 151°; C3-C5-N6-H13 -64°; C3-C5-N7-H15 -172°,0.058
4,C1-N2-C3-O4 -2°; N2-C3-C5-N6 -102°; C3-C5-N6-H13 -60°; C3-C5-N7-H15 -166°,0.066

**CCOCc1cccc2cnccc12**

conformer,shape,energy above the lowest (eV)
1,C1-C2-O3-C4 180°; C2-O3-C4-C5 67°; O3-C4-C5-C6 -119°,0.000
2,C1-C2-O3-C4 -178°; C2-O3-C4-C5 -179°; O3-C4-C5-C6 1°,0.023
3,C1-C2-O3-C4 179°; C2-O3-C4-C5 180°; O3-C4-C5-C6 114°,0.030
4,C1-C2-O3-C4 -177°; C2-O3-C4-C5 81°; O3-C4-C5-C6 13°,0.047
5,C1-C2-O3-C4 -67°; C2-O3-C4-C5 -58°; O3-C4-C5-C6 122°,0.049

**Nc1ccc(CC#COc2ccccc2)cc1**

conformer,shape,energy above the lowest (eV)
1,H18-N1-C2-C3 -26°; C4-C5-C6-C7 24°; C8-O9-C10-C11 -178°,0.000
2,H18-N1-C2-C3 -156°; C4-C5-C6-C7 88°; C8-O9-C10-C11 1°,0.016
3,H18-N1-C2-C3 -28°; C4-C5-C6-C7 96°; C8-O9-C10-C11 1°,0.017
4,H18-N1-C2-C3 -27°; C4-C5-C6-C7 86°; C8-O9-C10-C11 -1°,0.020
5,H18-N1-C2-C3 -27°; C4-C5-C6-C7 -104°; C8-O9-C10-C11 -3°,0.021